**Calculated bonds broken and formed (gas phase, 298.15 K, bond dissociation enthalpies in kcal/mol, ±0.5 kcal/mol)**

Cn1ccc(=O)cc1 + Cl -> CCl + O=c1cc[nH]cc1
Broken: C-N in Cn1ccc(=O)cc1 74.7, Cl-H in Cl 103.0
Formed: C-Cl in CCl 83.6, N-H in O=c1cc[nH]cc1 91.1
ΔH = 177.7 - 174.7 = 3.0 kcal/mol

N#Cn1ccc(=O)cc1 + OO -> O=c1ccn(O)cc1 + N#CO
Broken: N-C in N#Cn1ccc(=O)cc1 94.6, O-O in OO 50.1
Formed: N-O in O=c1ccn(O)cc1 48.5, C-O in N#CO 117.6
ΔH = 144.7 - 166.1 = -21.4 kcal/mol